Calculated conformers (isolated molecules, atoms numbered as in the SMILES, hydrogens last, ±0.1 kcal/mol)

**CS(=O)(=O)[C@@H]1CC[C@H](Cc2ncn[nH]2)[C@H](Nc2ccccc2S)O1**

conformer	shape	ΔE (kcal/mol)
1	C1-S2-C5-C6 179°; C7-C8-C9-C10 46°; C8-C9-C10-N11 75°; C8-C15-N16-C17 157°; C15-N16-C17-C18 18°; hydrogen bond N14-H···O3 2.14 Å	0.00
2	C1-S2-C5-C6 70°; C7-C8-C9-C10 59°; C8-C9-C10-N11 -80°; C8-C15-N16-C17 159°; C15-N16-C17-C18 26°; S2 on C5 equatorial; C9 on C8 axial; N16 on C15 equatorial	0.57
3	C1-S2-C5-C6 177°; C7-C8-C9-C10 65°; C8-C9-C10-N11 -77°; C8-C15-N16-C17 59°; C15-N16-C17-C18 29°; S2 on C5 equatorial; C9 on C8 axial; N16 on C15 equatorial	0.88
4	C1-S2-C5-C6 66°; C7-C8-C9-C10 -71°; C8-C9-C10-N11 100°; C8-C15-N16-C17 83°; C15-N16-C17-C18 -14°; S2 on C5 equatorial; C9 on C8 axial; N16 on C15 equatorial	1.27
5	C1-S2-C5-C6 176°; C7-C8-C9-C10 57°; C8-C9-C10-N11 50°; C8-C15-N16-C17 166°; C15-N16-C17-C18 89°; S2 on C5 equatorial; C9 on C8 axial; N16 on C15 equatorial	2.58

**CS(=O)(=O)[C@@H]1CC[C@@H](Cl)OC1**

conformer	shape	ΔE (kcal/mol)
1	C1-S2-C5-C6 74°; S2 on C5 axial; Cl9 on C8 axial	0.00
2	C1-S2-C5-C6 -172°; S2 on C5 equatorial; Cl9 on C8 equatorial	1.89
3	C1-S2-C5-C6 68°	1.94
4	C1-S2-C5-C6 -64°; S2 on C5 equatorial; Cl9 on C8 equatorial	2.16
5	C1-S2-C5-C6 62°; S2 on C5 equatorial; Cl9 on C8 equatorial	2.88